Computed tautomeric equilibria (gas phase, 298.15 K, machine-learned potential, ±2 kJ/mol):

tautomer A,tautomer B,ΔH (A to B) (kJ/mol),ΔG (A to B) (kJ/mol),B at equilibrium (%)
CC(=O)C1=C(O)OC(=C(C)O)C1,CC(=O)C1CC(C(C)=O)C(=O)O1,-67,-68,>99
CC(=O)C1CC(=C(C)O)OC1=O,CC(=O)C1CC(C(C)=O)C(=O)O1,-34,-35,>99
C=C(O)C1CC(C(C)=O)C(=O)O1,CC(=O)C1CC(C(C)=O)C(=O)O1,-44,-45,>99
CC(=O)C1CC(=C(C)O)C(=O)O1,CC(=O)C1CC(C(C)=O)C(=O)O1,2,-1,61
C=C(O)C1=C(O)OC(C(=N)O)C1,CC(=O)C1CC(C(N)=O)OC1=O,-166,-170,>99
C=C(O)C1CC(C(N)=O)OC1=O,CC(=O)C1CC(C(N)=O)OC1=O,-46,-50,>99
C=C(O)C1=C(O)OC(=C(N)O)C1,CC(=O)C1CC(C(N)=O)OC1=O,-219,-221,>99
CC(=O)C1=C(O)OC(C(=N)O)C1,CC(=O)C1CC(C(N)=O)OC1=O,-88,-90,>99
C=C(O)C1CC(C)=C(O)O1,CC(=O)C1CC(C)C(=O)O1,-144,-143,>99
C=C(O)C1CC(C)C(=O)O1,CC(=O)C1CC(C)C(=O)O1,-44,-47,>99
CC(=O)C1CC(C)=C(O)O1,CC(=O)C1CC(C)C(=O)O1,-99,-95,>99
CC(O)=C1CC(C)C(=O)O1,CC(=O)C1CC(C)C(=O)O1,-34,-34,>99
CC(O)=C1CC(C=O)C(=O)O1,CC(=O)C1CC(C=O)C(=O)O1,-33,-34,>99
C=C(O)C1CC(C=O)C(=O)O1,CC(=O)C1CC(C=O)C(=O)O1,-42,-44,>99
CC(=O)C1CC(=CO)C(=O)O1,CC(=O)C1CC(C=O)C(=O)O1,6,2,35
CC(O)=C1CC(=CO)C(=O)O1,CC(=O)C1CC(C=O)C(=O)O1,-26,-30,>99
C=C(O)C1=C(O)OC(C=O)C1,CC(=O)C1CC(C=O)OC1=O,-113,-114,>99
CC(=O)C1=C(O)OC(=CO)C1,CC(=O)C1CC(C=O)OC1=O,-59,-59,>99
C=C(O)C1CC(C=O)OC1=O,CC(=O)C1CC(C=O)OC1=O,-47,-50,>99
C=C(O)C1CC(=CO)OC1=O,CC(=O)C1CC(C=O)OC1=O,-69,-73,>99
C=C(O)C1CC(Cl)C(=O)O1,CC(=O)C1CC(Cl)C(=O)O1,-46,-47,>99
CC(O)=C1CC(Cl)=C(O)O1,CC(=O)C1CC(Cl)C(=O)O1,-127,-125,>99
CC(=O)C1CC(Cl)=C(O)O1,CC(=O)C1CC(Cl)C(=O)O1,-94,-92,>99
CC(O)=C1CC(Cl)C(=O)O1,CC(=O)C1CC(Cl)C(=O)O1,-36,-36,>99